Electron affinities of radicals (calculated, isolated molecules, 298.15 K, from a machine-learned potential, ±0.5 kcal/mol)

radical	anion	electron affinity (kcal/mol)
[C]#CC1CN(C2CC2)CCO1	[C-]#CC1CN(C2CC2)CCO1	72.8
[C]#CC1CN(C=C)CCO1	[C-]#CC1CN(C=C)CCO1	75.3